# Calculated conformers (gas phase, atoms numbered as in the SMILES, hydrogens last, machine-learned potential, ±0.004 eV)

## C[C@H](O[C@@H]1c2nonc2C[C@H]1Cl)[C@@H](N)C(N)=O

conformer	shape	relative energy (eV)
1	C1-C2-O3-C4 87°; C2-O3-C4-C5 -171°; C1-C2-C13-N14 64°; C2-C13-N14-H27 38°; C2-C13-C15-N16 -143°	0.000
2	C1-C2-O3-C4 124°; C2-O3-C4-C5 -77°; C1-C2-C13-N14 63°; C2-C13-N14-H27 41°; C2-C13-C15-N16 -147°	0.052
3	C1-C2-O3-C4 76°; C2-O3-C4-C5 -111°; C1-C2-C13-N14 62°; C2-C13-N14-H27 39°; C2-C13-C15-N16 -143°	0.113

## COc1cc2nnoc2c(Cl)c1N

conformer	shape	relative energy (eV)
1	C1-O2-C3-C4 0°; C10-C12-N13-H18 -163°	0.000
2	C1-O2-C3-C4 -88°; C10-C12-N13-H18 -158°	0.110

## C=Cc1ccc(Cl)s1

conformer	shape	relative energy (eV)
1	C1-C2-C3-C4 179°	0.000
2	C1-C2-C3-C4 -1°	0.061

## Cc1ncnc2c(S(C)(=O)=O)nc(OC(F)(F)F)c(C)c12

conformer	shape	relative energy (eV)
1	C6-C7-S8-C9 180°; N12-C13-O14-C15 0°; C13-O14-C15-F16 180°	0.000
2	C6-C7-S8-C9 -179°; N12-C13-O14-C15 -83°; C13-O14-C15-F16 -57°	0.044
3	C6-C7-S8-C9 60°; N12-C13-O14-C15 0°; C13-O14-C15-F16 -62°	0.068

## C=CCc1cccc(C=O)c1

conformer	shape	relative energy (eV)
1	C1-C2-C3-C4 -1°; C2-C3-C4-C5 -87°; C7-C8-C9-O10 179°	0.000
2	C1-C2-C3-C4 -118°; C2-C3-C4-C5 -126°; C7-C8-C9-O10 -1°	0.002
3	C1-C2-C3-C4 119°; C2-C3-C4-C5 -79°; C7-C8-C9-O10 179°	0.004

## O=S(=O)(N[C@H]1C[C@H](Cl)CO1)[C@@H]1CCN[C@H]2CCCN[C@H]2C1

conformer	shape	relative energy (eV)
1	O1-S2-N4-C5 -16°; S2-N4-C5-C6 81°; O1-S2-C11-C12 76°; N14 on C15 axial; C21 on C20 equatorial	0.000
2	O1-S2-N4-C5 165°; S2-N4-C5-C6 65°; O1-S2-C11-C12 68°; N14 on C15 axial; C21 on C20 equatorial	0.004
3	O1-S2-N4-C5 -152°; S2-N4-C5-C6 138°; O1-S2-C11-C12 -54°; N14 on C15 axial; C21 on C20 equatorial	0.018
4	O1-S2-N4-C5 178°; S2-N4-C5-C6 86°; O1-S2-C11-C12 68°; N14 on C15 axial; C21 on C20 equatorial	0.026
5	O1-S2-N4-C5 -178°; S2-N4-C5-C6 92°; O1-S2-C11-C12 65°; N14 on C15 axial; C21 on C20 equatorial	0.056